Acidities (computed, gas phase, 298.15 K, ±0.02 eV):

CC(=O)Oc1ccon1

ion formed: atom, deprotonation enthalpy (eV)
[CH2-]C(=O)Oc1ccon1: C, 15.439

CC(=O)c1cc(-c2ccc([N+](=O)[O-])cc2)on1

[CH2-]C(=O)c1cc(-c2ccc([N+](=O)[O-])cc2)on1: C, 15.225